Reaction enthalpies from bond strengths, computed (isolated molecules, 298.15 K, bond dissociation enthalpies in kJ/mol, ±3 kJ/mol)

Nc1cc(S)cc(Cc2ccccc2)n1 + hydrogen ([H][H]) → Nc1cc(S)ccn1 + toluene (Cc1ccccc1); broken C-C in Nc1cc(S)cc(Cc2ccccc2)n1 368, H-H in hydrogen ([H][H]) 435; formed C-H in Nc1cc(S)ccn1 449, C-H in toluene (Cc1ccccc1) 375; ΔH 803 - 824 = -21 kJ/mol